Bonds broken and formed, calculated (gas phase, 298.15 K, bond dissociation enthalpies in kcal/mol, from a machine-learned potential, ±0.5 kcal/mol)

CCCCc1cccc(OC)c1 + hydrogen peroxide, OO → CCCCc1cccc(O)c1 + methyl hydroperoxide, COO: ΔH -3.7 kcal/mol
  broken: C-O in CCCCc1cccc(OC)c1 101.6, O-O in hydrogen peroxide, OO 50.1
  formed: C-O in CCCCc1cccc(O)c1 111.3, O-O in methyl hydroperoxide, COO 44.1

CC(N)CC(C)(C)C + hydrogen fluoride, F → CC(N)F + neopentane, CC(C)(C)C: ΔH -1.7 kcal/mol
  broken: C-C in CC(N)CC(C)(C)C 80.5, F-H in hydrogen fluoride, F 136.3
  formed: C-F in CC(N)F 116.0, C-H in neopentane, CC(C)(C)C 102.5